Computed geometry (isolated molecules, Å, at the energy minimum)

17
C8H6O3
O 0.8989 2.9321 -0.5520
H -0.4399 4.3756 0.6049
C -0.2095 2.6910 -0.1540
C 1.4638 -2.6197 0.3051
H -2.8654 0.4819 0.3761
O 0.3389 -0.8369 1.0408
C -0.7965 0.0369 -0.9069
C 0.0939 -0.9608 -0.2927
H 2.0992 -3.4869 0.2908
H 1.4678 -1.8932 2.4167
H -0.9308 -0.1125 -1.9727
C 0.7556 -2.0344 -0.7945
O -0.9684 3.5713 0.5262
C -0.9040 1.4205 -0.3470
C -1.9217 0.6541 -0.1064
C 1.1757 -1.8556 1.3842
H 0.7426 -2.3632 -1.8185

Structure: O=C(O)C1=C[C@@H]1c1ccco1